Reaction enthalpies from bond strengths, calculated (isolated molecules, 298.15 K, bond dissociation enthalpies in kJ/mol, machine-learned potential, ±2 kJ/mol)

CS(=O)(=O)c1cc(-c2ccccc2)on1 + hydrogen sulfide (S) → thiophenol (Sc1ccccc1) + CS(=O)(=O)c1ccon1: ΔH 47.9 kJ/mol
  broken: C-C in CS(=O)(=O)c1cc(-c2ccccc2)on1 535.0, S-H in hydrogen sulfide (S) 380.5
  formed: C-S in thiophenol (Sc1ccccc1) 366.4, C-H in CS(=O)(=O)c1ccon1 501.2

CSC(C)C=O + hydrogen sulfide (S) → methanethiol (CS) + CSCC=O: ΔH 29.0 kJ/mol
  broken: C-C in CSC(C)C=O 306.9, S-H in hydrogen sulfide (S) 380.5
  formed: C-S in methanethiol (CS) 311.1, C-H in CSCC=O 347.3

CC(C)(C)C1CC(c2ccccc2)C(=O)O1 + ammonia (N) → CC(C)(C)C1CC(N)C(=O)O1 + benzene (c1ccccc1): ΔH 41.2 kJ/mol
  broken: C-C in CC(C)(C)C1CC(c2ccccc2)C(=O)O1 405.1, N-H in ammonia (N) 448.6
  formed: C-N in CC(C)(C)C1CC(N)C(=O)O1 341.5, C-H in benzene (c1ccccc1) 471.0

CC(O)CCC(F)(F)F + water (O) → CC(O)O + CCC(F)(F)F: ΔH 14.5 kJ/mol
  broken: C-C in CC(O)CCC(F)(F)F 367.1, O-H in water (O) 496.4
  formed: C-O in CC(O)O 418.7, C-H in CCC(F)(F)F 430.3